**Calculated bond lengths and angles (gas phase, atoms numbered as in the SMILES, hydrogens last)**

O=C(Nc1cnsc1)[C@H]1C[C@H](S)C[C@H]2CC[C@](Br)(C(=O)O)CC[C@@H]21:

bond	length (Å)
O1=C2	1.218
C2-N3	1.366
N3-C4	1.398
C4:C5	1.421
C5:N6	1.316
N6:S7	1.642
S7:C8	1.700
C2-C9	1.516
C9-C10	1.532
C10-C11	1.524
C11-S12	1.829
C11-C13	1.524
C13-C14	1.527
C14-C15	1.532
C15-C16	1.527
C16-C17	1.524
C17-Br18	1.977
C17-C19	1.524
C19=O20	1.202
C19-O21	1.344
C17-C22	1.525
C22-C23	1.533
C23-C24	1.532
C8:C4	1.373
C24-C9	1.537
C24-C14	1.533
N3-H25	1.005
C5-H26	1.082
C8-H27	1.074
C9-H28	1.096
C10-H29	1.092
C10-H30	1.092
C11-H31	1.089
S12-H32	1.337
C13-H33	1.096
C13-H34	1.092
C14-H35	1.097
C15-H36	1.094
C15-H37	1.092
C16-H38	1.092
C16-H39	1.088
O21-H40	0.965
C22-H41	1.090
C22-H42	1.087
C23-H43	1.091
C23-H44	1.095
C24-H45	1.097

angle	value (degrees)
O1-C2-N3	122.6
O1-C2-C9	122.2
N3-C2-C9	115.2
C2-N3-C4	125.5
N3-C4-C5	121.7
N3-C4-C8	127.9
C5-C4-C8	110.4
C4-C5-N6	116.4
C5-N6-S7	109.0
N6-S7-C8	96.1
S7-C8-C4	108.2
C2-C9-C10	107.6
C2-C9-C24	110.0
C10-C9-C24	111.1

O=C(Nc1cnsc1)[C@H]1C[C@@H](S)C[C@H]2CC[C@](Br)(C(=O)O)CC[C@H]21:

bond	length (Å)
O1=C2	1.216
C2-N3	1.370
N3-C4	1.398
C4:C5	1.421
C5:N6	1.316
N6:S7	1.642
S7:C8	1.700
C2-C9	1.519
C9-C10	1.523
C10-C11	1.520
C11-S12	1.818
C11-C13	1.522
C13-C14	1.530
C14-C15	1.534
C15-C16	1.528
C16-C17	1.530
C17-Br18	1.978
C17-C19	1.525
C19=O20	1.202
C19-O21	1.343
C17-C22	1.529
C22-C23	1.525
C23-C24	1.537
C8:C4	1.373
C24-C9	1.543
C24-C14	1.533
N3-H25	1.005
C5-H26	1.082
C8-H27	1.075
C9-H28	1.097
C10-H29	1.091
C10-H30	1.090
C11-H31	1.093
S12-H32	1.338
C13-H33	1.095
C13-H34	1.092
C14-H35	1.097
C15-H36	1.091
C15-H37	1.091
C16-H38	1.094
C16-H39	1.088
O21-H40	0.965
C22-H41	1.088
C22-H42	1.097
C23-H43	1.091
C23-H44	1.092
C24-H45	1.095

angle	value (degrees)
O1-C2-N3	122.4
O1-C2-C9	123.5
N3-C2-C9	114.1
C2-N3-C4	125.6
N3-C4-C5	121.6
N3-C4-C8	128.0
C5-C4-C8	110.4
C4-C5-N6	116.4
C5-N6-S7	109.0
N6-S7-C8	96.1
S7-C8-C4	108.2
C2-C9-C10	110.9
C2-C9-C24	110.8
C10-C9-C24	112.0

C/C=C/C=C/C=C/S(C)(=O)=O:

bond	length (Å)
C1-C2	1.492
C2=C3	1.341
C3-C4	1.445
C4=C5	1.348
C5-C6	1.444
C6=C7	1.340
C7-S8	1.748
S8-C9	1.767
S8=O10	1.434
S8=O11	1.434
C1-H12	1.091
C1-H13	1.091
C1-H14	1.088
C2-H15	1.086
C3-H16	1.085
C4-H17	1.085
C5-H18	1.084
C6-H19	1.085
C7-H20	1.082
C9-H21	1.086
C9-H22	1.088
C9-H23	1.087

angle	value (degrees)
C1-C2-C3	124.5
C2-C3-C4	123.3
C3-C4-C5	124.0
C4-C5-C6	122.3
C5-C6-C7	124.0
C6-C7-S8	120.4
C7-S8-C9	103.7
C7-S8-O10	108.6
C7-S8-O11	107.8
C9-S8-O10	107.7
C9-S8-O11	107.4
O10-S8-O11	120.4

C/C=C/C=C\C=C/S(C)(=O)=O:

bond	length (Å)
C1-C2	1.491
C2=C3	1.342
C3-C4	1.448
C4=C5	1.353
C5-C6	1.447
C6=C7	1.345
C7-S8	1.757
S8-C9	1.768
S8=O10	1.433
S8=O11	1.434
C1-H12	1.091
C1-H13	1.088
C1-H14	1.091
C2-H15	1.086
C3-H16	1.083
C4-H17	1.084
C5-H18	1.080
C6-H19	1.083
C7-H20	1.081
C9-H21	1.087
C9-H22	1.088
C9-H23	1.086

angle	value (degrees)
C1-C2-C3	124.6
C2-C3-C4	122.3
C3-C4-C5	127.4
C4-C5-C6	123.9
C5-C6-C7	127.3
C6-C7-S8	125.7
C7-S8-C9	103.4
C7-S8-O10	106.5
C7-S8-O11	110.2
C9-S8-O10	107.9
C9-S8-O11	107.3
O10-S8-O11	120.2